## Calculated bond lengths and angles (isolated molecules, atoms numbered as in the SMILES, hydrogens last)

### CS(=O)(=O)CC(=O)OCN

bond: length (Å)
- C1-S2: 1.762
- S2=O3: 1.431
- S2=O4: 1.433
- S2-C5: 1.789
- C5-C6: 1.507
- C6=O7: 1.208
- C6-O8: 1.327
- O8-C9: 1.470
- C9-N10: 1.409
- C1-H11: 1.087
- C1-H12: 1.086
- C1-H13: 1.086
- C5-H14: 1.087
- C5-H15: 1.087
- C9-H16: 1.085
- C9-H17: 1.086
- N10-H18: 1.009
- N10-H19: 1.009

angle: value (degrees)
- C1-S2-O3: 108.6
- C1-S2-O4: 108.5
- C1-S2-C5: 104.1
- O3-S2-O4: 120.5
- O3-S2-C5: 106.6
- O4-S2-C5: 107.3
- S2-C5-C6: 110.7
- C5-C6-O7: 123.3
- C5-C6-O8: 111.8
- O7-C6-O8: 124.9
- C6-O8-C9: 114.8
- O8-C9-N10: 110.6

### CCC[C@@H](O)[C@@H](O)Cc1ccccc1

bond: length (Å)
- C1-C2: 1.521
- C2-C3: 1.522
- C3-C4: 1.518
- C4-O5: 1.427
- C4-C6: 1.530
- C6-O7: 1.416
- C6-C8: 1.538
- C8-C9: 1.506
- C9:C10: 1.396
- C10:C11: 1.393
- C11:C12: 1.389
- C12:C13: 1.392
- C13:C14: 1.390
- C14:C9: 1.399
- C1-H15: 1.091
- C1-H16: 1.089
- C1-H17: 1.090
- C2-H18: 1.091
- C2-H19: 1.093
- C3-H20: 1.095
- C3-H21: 1.093
- C4-H22: 1.092
- O5-H23: 0.963
- C6-H24: 1.093
- O7-H25: 0.964
- C8-H26: 1.091
- C8-H27: 1.091
- C10-H28: 1.083
- C11-H29: 1.081
- C12-H30: 1.081
- C13-H31: 1.081
- C14-H32: 1.081

angle: value (degrees)
- C1-C2-C3: 112.2
- C2-C3-C4: 112.8
- C3-C4-O5: 112.3
- C3-C4-C6: 114.4
- O5-C4-C6: 110.4
- C4-C6-O7: 108.7
- C4-C6-C8: 116.1
- O7-C6-C8: 110.9
- C6-C8-C9: 115.3
- C8-C9-C10: 121.1
- C8-C9-C14: 120.6
- C10-C9-C14: 118.3
- C9-C10-C11: 121.1
- C10-C11-C12: 120.0